## Conformers (calculated, gas phase, atoms numbered as in the SMILES, hydrogens last, ±0.4 kJ/mol)

### O=C1C[C@@H](F)CN1O

conformer  shape                                               relative energy (kJ/mol)
1          C6-N7-O8-H14 -154°; hydrogen bond O8-H···O1 2.09 Å  0.00
2          C6-N7-O8-H14 153°; hydrogen bond O8-H···O1 2.09 Å   3.31

14
O=C1C[C@@H](F)CN1O conformer 1, 0.00 kJ/mol
O -2.17 -0.61 0.89
C -1.03 -0.36 0.54
C 0.15 0.11 1.34
C 1.27 0.26 0.32
F 2.09 -0.86 0.36
C 0.58 0.31 -1.04
N -0.63 -0.43 -0.75
O -1.60 -0.52 -1.73
H 0.42 -0.58 2.13
H -0.11 1.07 1.80
H 1.91 1.13 0.48
H 0.35 1.33 -1.35
H 1.18 -0.18 -1.81
H -2.40 -0.66 -1.19

14
O=C1C[C@@H](F)CN1O conformer 2, 3.31 kJ/mol
O -1.18 1.92 -0.91
C -0.54 0.94 -0.58
C 0.94 0.65 -0.73
C 1.11 -0.73 -0.11
F 2.26 -0.81 0.65
C -0.12 -0.93 0.79
N -1.08 -0.11 0.09
O -2.33 0.07 0.65
H 1.49 1.38 -0.15
H 1.26 0.71 -1.77
H 1.17 -1.52 -0.86
H 0.08 -0.55 1.80
H -0.46 -1.96 0.85
H -2.59 0.93 0.28

### FCc1cc(-c2cccs2)no1

conformer  shape                              relative energy (kJ/mol)
1          F1-C2-C3-C4 -1°; C4-C5-C6-C7 0°    0.00
2          F1-C2-C3-C4 0°; C4-C5-C6-C7 -179°  2.11

18
FCc1cc(-c2cccs2)no1 conformer 1, 0.00 kJ/mol
F 3.33 -1.09 2.12
C 2.40 -0.35 2.82
C 1.26 -0.04 1.92
C 1.00 -0.33 0.63
C -0.27 0.28 0.41
C -1.05 0.29 -0.82
C -0.70 -0.28 -2.02
C -1.69 -0.09 -3.02
C -2.76 0.63 -2.56
S -2.58 1.06 -0.92
N -0.73 0.86 1.49
O 0.25 0.66 2.46
H 2.87 0.56 3.18
H 2.07 -0.94 3.68
H 1.62 -0.87 -0.06
H 0.22 -0.82 -2.18
H -1.61 -0.45 -4.03
H -3.64 0.92 -3.10

18
FCc1cc(-c2cccs2)no1 conformer 2, 2.11 kJ/mol
F 3.28 0.58 -2.59
C 2.49 1.67 -2.29
C 1.40 1.23 -1.37
C 1.09 0.04 -0.82
C -0.07 0.34 -0.04
C -0.85 -0.57 0.79
C -1.97 -0.28 1.52
C -2.48 -1.41 2.21
C -1.73 -2.54 1.98
S -0.42 -2.22 0.93
N -0.40 1.61 -0.13
O 0.54 2.18 -0.98
H 2.07 2.05 -3.22
H 3.10 2.44 -1.83
H 1.60 -0.90 -0.94
H -2.40 0.71 1.56
H -3.35 -1.40 2.84
H -1.88 -3.53 2.37

### CC(C)(C)CC(N)(O)O

conformer  shape                                                                                          relative energy (kJ/mol)
1          C1-C2-C5-C6 -62°; C2-C5-C6-N7 -180°; C5-C6-N7-H21 59°; C5-C6-O8-H23 165°; C5-C6-O9-H24 -164°   0.00
2          C1-C2-C5-C6 -164°; C2-C5-C6-N7 -169°; C5-C6-N7-H21 41°; C5-C6-O8-H23 -167°; C5-C6-O9-H24 -60°  1.23
3          C1-C2-C5-C6 163°; C2-C5-C6-N7 170°; C5-C6-N7-H21 162°; C5-C6-O8-H23 60°; C5-C6-O9-H24 -179°    4.88
4          C1-C2-C5-C6 75°; C2-C5-C6-N7 -50°; C5-C6-N7-H21 -67°; C5-C6-O8-H23 60°; C5-C6-O9-H24 -175°     6.39
5          C1-C2-C5-C6 -75°; C2-C5-C6-N7 -80°; C5-C6-N7-H21 170°; C5-C6-O8-H23 82°; C5-C6-O9-H24 78°      6.69

### CC(=O)N[C@@H]1C[C@@H](N(C)c2ccncn2)[C@@](B(O)O)(C(C)=O)C1

conformer  shape                                                                                                                            relative energy (kJ/mol)
1          C1-C2-N4-C5 -179°; C2-N4-C5-C6 -167°; C6-C7-N8-C9 41°; C7-N8-C10-C11 -10°; C7-C16-B17-O18 98°; hydrogen bond O18-H···O22 1.83 Å  0.00
2          C1-C2-N4-C5 17°; C2-N4-C5-C6 171°; C6-C7-N8-C9 52°; C7-N8-C10-C11 172°; C7-C16-B17-O18 -166°                                     5.00
3          C1-C2-N4-C5 176°; C2-N4-C5-C6 -114°; C6-C7-N8-C9 51°; C7-N8-C10-C11 -177°; C7-C16-B17-O18 -53°                                   11.56